**Reaction thermochemistry, calculated (isolated molecules, 298.15 K, machine-learned potential, ±3 kJ/mol)**

| reaction | type | reaction enthalpy (kJ/mol) |
| --- | --- | --- |
| O=C(CCl)c1cscc1F + Cl → CC(=O)c1cscc1F + ClCl | reverse of the chlorination of a saturated carbon | 99.6 |
| CC(=O)c1c(F)csc1[N+](=O)[O-] + O → CC(=O)c1cscc1F + O[N+](=O)[O-] | reverse of the nitration of the aromatic ring with nitric acid | 82.8 |
| CC(O)(O)c1cscc1N → CC(=O)c1cscc1N + O | reverse of the hydration of the carbonyl group | 5.0 |
| CC(O)c1cscc1N → CC(=O)c1cscc1N + [H][H] | reverse of the hydrogenation of the C=O bond | 42.7 |
| CN=C(C)c1cscc1N(C)C + O → CC(=O)c1cscc1N(C)C + CN | reverse of the imine formation with methylamine | 6.0 |
| CC + CN(C)c1cscc1C=O → CC(=O)c1cscc1N(C)C + C | reverse of the exchange of groups with methane | -33.9 |
| O=C(CCl)c1cscc1[N+](=O)[O-] + Cl → CC(=O)c1cscc1[N+](=O)[O-] + ClCl | reverse of the chlorination of a saturated carbon | 107.9 |
| CC(=O)c1c([N+](=O)[O-])csc1Cl + Cl → CC(=O)c1cscc1[N+](=O)[O-] + ClCl | reverse of the chlorination of the aromatic ring | 99.6 |